Geometry, calculated (gas phase, Å, at the energy minimum)

O=C(O)[C@@H]1N[C@@H]1c1ccco1, C7H7NO3:

Rotational constants (GHz): 2.055, 0.800, 0.731

18
C7H7NO3
C 0.5465 1.5573 -1.1115
C -0.2634 0.3131 -1.3564
C 1.0814 1.7891 0.2501
O 2.4231 1.8519 0.2552
H -1.2728 -2.5262 2.2773
H -1.3072 1.7353 -0.3531
H -0.1977 -0.0874 -2.3592
C -0.3390 -2.7979 0.3361
N -0.9026 1.6179 -1.2801
C -1.0345 -0.7578 0.9018
H -1.4408 0.0768 1.4427
H 2.6878 1.9993 1.1719
C -0.9387 -2.1173 1.3410
C -0.4800 -0.7217 -0.3376
O 0.4072 1.9118 1.2415
O -0.0520 -1.9660 -0.7000
H 1.1437 1.9481 -1.9219
H -0.0611 -3.8262 0.2021

O=C(O)[C@@H]1N[C@H]1c1ccco1, C7H7NO3:

Rotational constants (GHz): 3.087, 0.568, 0.533

18
C7H7NO3
H -0.1878 1.3982 1.2043
O 1.3555 -0.6026 -1.3893
C 1.5850 -0.0944 -2.6313
C 0.5071 0.5979 -3.0699
C -0.2414 -0.1531 2.7608
N -1.6578 -0.1132 0.6959
C -0.4714 0.3753 1.3961
H 0.7001 0.1920 4.3306
H 0.4161 1.0986 -4.0170
C 0.0961 -0.2200 -1.0400
H -0.0979 -1.6348 0.6033
H 2.5446 -0.3173 -3.0580
O -0.7379 -1.1657 3.1878
C -0.3645 -0.6329 0.2894
C -0.4719 0.5161 -2.0269
O 0.5953 0.6190 3.4709
H -2.1082 -0.7986 1.2963
H -1.4611 0.9355 -2.0030

Cc1ccc([C@@H](Br)CCc2ccc(F)cc2)cc1, C16H16BrF:

Rotational constants (GHz): 0.487, 0.170, 0.144

34
C16H16BrF
C -5.2156 1.8450 -0.6582
H 3.3373 -0.0003 1.7417
C 4.3721 0.4477 -0.0800
C 0.2497 -1.5366 0.7180
H 0.0038 -1.7015 -0.3357
H 0.7970 0.5328 0.4778
C -1.4438 1.4476 -0.3646
H 3.9192 -1.1601 -3.0294
C -2.4911 -0.1272 1.1080
C -2.6968 1.8939 -0.7766
C -3.8602 1.3420 -0.2503
F 5.3857 0.7799 -2.1726
C -3.7363 0.3216 0.6968
H -0.5499 1.8924 -0.7834
H -5.1656 2.3944 -1.5962
C -1.3267 0.4336 0.5798
C 1.6756 -2.0234 0.9864
H 1.9049 -1.9022 2.0448
C 3.7747 -0.9180 -1.9871
H -2.4213 -0.9039 1.8582
H -0.4594 -2.1187 1.3083
H 4.9669 1.2498 0.3309
H 1.7186 -3.0911 0.7658
C 2.6982 -1.2945 0.1568
Br 0.3383 0.3356 2.8906
C 4.5084 0.1034 -1.4110
C 2.8698 -1.6110 -1.1919
C 3.4607 -0.2602 0.6985
H 2.2909 -2.4153 -1.6282
H -5.6211 2.5157 0.1002
H -2.7662 2.6833 -1.5138
C 0.0308 -0.0557 0.9770
H -5.9194 1.0229 -0.7791
H -4.6292 -0.1219 1.1185